Tautomers (calculated, gas phase, 298.15 K, ±2 kJ/mol)

{"tautomer_a": "C=C(O)OC(C)CCBr", "tautomer_b": "CC(=O)OC(C)CCBr", "delta_h_a_to_b_kj_per_mol": -110.5, "delta_g_a_to_b_kj_per_mol": -112.8}
{"tautomer_a": "C=CC(=CO)OC(C)=N", "tautomer_b": "C=CC(C=O)OC(C)=N", "delta_h_a_to_b_kj_per_mol": -5.8, "delta_g_a_to_b_kj_per_mol": -9.1}
{"tautomer_a": "OC(O)=C(Br)Cc1ccc(F)cc1", "tautomer_b": "O=C(O)C(Br)Cc1ccc(F)cc1", "delta_h_a_to_b_kj_per_mol": -92.8, "delta_g_a_to_b_kj_per_mol": -92.1}
{"tautomer_a": "COC(O)=COC(S)=CC(F)(F)F", "tautomer_b": "COC(=O)COC(=S)CC(F)(F)F", "delta_h_a_to_b_kj_per_mol": -170.9, "delta_g_a_to_b_kj_per_mol": -168.5}
{"tautomer_a": "COC(O)=COC(=S)CC(F)(F)F", "tautomer_b": "COC(=O)COC(=S)CC(F)(F)F", "delta_h_a_to_b_kj_per_mol": -112.6, "delta_g_a_to_b_kj_per_mol": -110.5}
{"tautomer_a": "COC(=O)COC(S)=CC(F)(F)F", "tautomer_b": "COC(=O)COC(=S)CC(F)(F)F", "delta_h_a_to_b_kj_per_mol": -63.7, "delta_g_a_to_b_kj_per_mol": -62.2}